Conformers (computed, gas phase, atoms numbered as in the SMILES, hydrogens last, ±0.4 kJ/mol)

**CCO[C@H]1[C@@H](F)[C@H]2CCC[C@H]2C[C@]1(CNN)NO**

conformer,shape,relative energy (kJ/mol)
1,C1-C2-O3-C4 175°; C2-O3-C4-C5 90°; C12-C13-C14-N15 -47°; C13-C14-N15-N16 -72°; C14-N15-N16-H39 -74°; O3 on C4 axial; F6 on C5 equatorial; C8 on C7 axial; C10 on C11 equatorial; C14 on C13 equatorial; N17 on C13 axial,0.00
2,C1-C2-O3-C4 175°; C2-O3-C4-C5 74°; C12-C13-C14-N15 -169°; C13-C14-N15-N16 68°; C14-N15-N16-H39 130°; hydrogen bond N15-H···O3 2.10 Å,6.41
3,C1-C2-O3-C4 173°; C2-O3-C4-C5 91°; C12-C13-C14-N15 39°; C13-C14-N15-N16 179°; C14-N15-N16-H39 -84°; O3 on C4 axial; F6 on C5 equatorial; C8 on C7 axial; C10 on C11 equatorial; C14 on C13 equatorial; N17 on C13 axial; hydrogen bond N15-H···O3 2.17 Å,7.85
4,C1-C2-O3-C4 80°; C2-O3-C4-C5 90°; C12-C13-C14-N15 -56°; C13-C14-N15-N16 -176°; C14-N15-N16-H39 -31°,11.80
5,C1-C2-O3-C4 -176°; C2-O3-C4-C5 148°; C12-C13-C14-N15 -57°; C13-C14-N15-N16 -176°; C14-N15-N16-H39 163°,16.35

**CCO[C@H]1[C@@H](F)[C@@H]2CCC[C@H]2C[C@]1(CNN)NO**

conformer,shape,relative energy (kJ/mol)
1,C1-C2-O3-C4 171°; C2-O3-C4-C5 88°; C12-C13-C14-N15 176°; C13-C14-N15-N16 166°; C14-N15-N16-H39 32°; O3 on C4 axial; F6 on C5 equatorial; C8 on C7 equatorial; C10 on C11 equatorial; C14 on C13 equatorial; N17 on C13 axial,0.00
2,C1-C2-O3-C4 160°; C2-O3-C4-C5 81°; C12-C13-C14-N15 175°; C13-C14-N15-N16 167°; C14-N15-N16-H39 32°; O3 on C4 axial; F6 on C5 equatorial; C8 on C7 equatorial; C10 on C11 equatorial; C14 on C13 equatorial; N17 on C13 axial,0.09
3,C1-C2-O3-C4 179°; C2-O3-C4-C5 97°; C12-C13-C14-N15 -102°; C13-C14-N15-N16 72°; C14-N15-N16-H39 -79°; O3 on C4 axial; F6 on C5 equatorial; C8 on C7 equatorial; C10 on C11 equatorial; C14 on C13 equatorial; N17 on C13 axial,8.41
4,C1-C2-O3-C4 176°; C2-O3-C4-C5 102°; C12-C13-C14-N15 167°; C13-C14-N15-N16 177°; C14-N15-N16-H39 -33°; O3 on C4 axial; F6 on C5 equatorial; C8 on C7 equatorial; C10 on C11 equatorial; C14 on C13 equatorial; N17 on C13 axial; hydrogen bond N15-H···O18 2.26 Å,12.02
5,C1-C2-O3-C4 174°; C2-O3-C4-C5 94°; C12-C13-C14-N15 -76°; C13-C14-N15-N16 170°; C14-N15-N16-H39 -173°; O3 on C4 axial; F6 on C5 equatorial; C8 on C7 equatorial; C10 on C11 equatorial; C14 on C13 equatorial; N17 on C13 axial,14.59

**CCO[C@H]1[C@H](C(=O)N[C@H]2COC[C@H]2P(C)C)[C@H](SC)CC[C@H]1F**

conformer,shape,relative energy (kJ/mol)
1,C1-C2-O3-C4 -172°; C2-O3-C4-C5 169°; C4-C5-C6-O7 -167°; C5-C6-N8-C9 177°; C6-N8-C9-C10 156°; O3 on C4 equatorial; C6 on C5 equatorial; S18 on C17 axial; F23 on C22 axial; hydrogen bond N8-H···O3 1.93 Å,0.00
2,C1-C2-O3-C4 179°; C2-O3-C4-C5 91°; C4-C5-C6-O7 -57°; C5-C6-N8-C9 174°; C6-N8-C9-C10 73°; O3 on C4 axial; C6 on C5 axial; S18 on C17 equatorial; F23 on C22 equatorial,4.11
3,C1-C2-O3-C4 78°; C2-O3-C4-C5 111°; C4-C5-C6-O7 6°; C5-C6-N8-C9 -179°; C6-N8-C9-C10 166°; O3 on C4 axial; C6 on C5 axial; S18 on C17 equatorial; F23 on C22 equatorial,12.78
4,C1-C2-O3-C4 -179°; C2-O3-C4-C5 138°; C4-C5-C6-O7 -40°; C5-C6-N8-C9 -176°; C6-N8-C9-C10 117°; O3 on C4 equatorial; C6 on C5 equatorial; S18 on C17 axial; F23 on C22 axial,16.05
5,C1-C2-O3-C4 -180°; C2-O3-C4-C5 139°; C4-C5-C6-O7 -24°; C5-C6-N8-C9 158°; C6-N8-C9-C10 150°; O3 on C4 equatorial; C6 on C5 equatorial; S18 on C17 axial; F23 on C22 axial,22.14